## Enthalpies of isomers of C3H6NOP (computed, gas phase, 298.15 K, machine-learned potential, ±0.3 kcal/mol)

isomer: relative enthalpy (kcal/mol)
NC(=O)/C=C\P: 9.1
CP(C)C#[N+][O-]: 53.5
N#CCC[P@@H]O: 0.0